Calculated bond dissociation enthalpies (isolated molecules, 298.15 K, ±2 kJ/mol)

**CC(C)C1CCCC(C(=O)O)C1**

| bond | radicals formed | bond dissociation enthalpy (kJ/mol) |
| --- | --- | --- |
| C-C | [CH3] + C[CH]C1CCCC(C(=O)O)C1 | 363.8 |
| C-C | C[CH]C + O=C(O)C1C[CH]CCC1 | 358.1 |
| C-C | CC(C)C1C[CH]CCC1 + O=[C]O | 384.7 |
| C-O | CC(C)C1CCCC([C]=O)C1 + [OH] | 456.2 |
| C-H | [CH2]C(C)C1CCCC(C(=O)O)C1 + [H] | 423.8 |
| C-H | C[C](C)C1CCCC(C(=O)O)C1 + [H] | 403.0 |
| C-H | CC(C)[C]1CCCC(C(=O)O)C1 + [H] | 405.8 |
| C-H | CC(C)C1[CH]CCC(C(=O)O)C1 + [H] | 414.1 |
| C-H | CC(C)C1C[CH]CC(C(=O)O)C1 + [H] | 413.8 |
| C-H | CC(C)C1CC[CH]C(C(=O)O)C1 + [H] | 417.4 |
| C-H | CC(C)C1CCC[C](C(=O)O)C1 + [H] | 378.9 |
| O-H | CC(C)C1CCCC(C([O])=O)C1 + [H] | 455.6 |
| C-H | CC(C)C1[CH]C(C(=O)O)CCC1 + [H] | 415.2 |

**CC(C)C1CCCC(Cc2ccccc2)C1**

| bond | radicals formed | bond dissociation enthalpy (kJ/mol) |
| --- | --- | --- |
| C-C | [CH3] + C[CH]C1CCCC(Cc2ccccc2)C1 | 363.7 |
| C-C | C[CH]C + [CH]1CCCC(Cc2ccccc2)C1 | 358.2 |
| C-C | CC(C)C1C[CH]CCC1 + [CH2]c1ccccc1 | 324.2 |
| C-C | [CH2]C1CCCC(C(C)C)C1 + [c]1ccccc1 | 433.3 |
| C-H | [CH2]C(C)C1CCCC(Cc2ccccc2)C1 + [H] | 423.1 |
| C-H | C[C](C)C1CCCC(Cc2ccccc2)C1 + [H] | 403.1 |
| C-H | CC(C)[C]1CCCC(Cc2ccccc2)C1 + [H] | 404.9 |
| C-H | CC(C)C1[CH]CCC(Cc2ccccc2)C1 + [H] | 413.0 |
| C-H | CC(C)C1C[CH]CC(Cc2ccccc2)C1 + [H] | 414.3 |
| C-H | CC(C)C1CC[CH]C(Cc2ccccc2)C1 + [H] | 415.2 |
| C-H | CC(C)C1CCC[C](Cc2ccccc2)C1 + [H] | 408.0 |
| C-H | CC(C)C1CCCC([CH]c2ccccc2)C1 + [H] | 375.3 |
| C-H | CC(C)C1CCCC(Cc2[c]cccc2)C1 + [H] | 470.7 |
| C-H | CC(C)C1CCCC(Cc2c[c]ccc2)C1 + [H] | 470.2 |
| C-H | CC(C)C1CCCC(Cc2cc[c]cc2)C1 + [H] | 472.0 |
| C-H | CC(C)C1[CH]C(Cc2ccccc2)CCC1 + [H] | 413.9 |

**CC(C)C1CCCC(Cl)C1**

| bond | radicals formed | bond dissociation enthalpy (kJ/mol) |
| --- | --- | --- |
| C-C | [CH3] + C[CH]C1CCCC(Cl)C1 | 364.3 |
| C-C | C[CH]C + ClC1C[CH]CCC1 | 357.9 |
| C-Cl | CC(C)C1C[CH]CCC1 + [Cl] | 361.1 |
| C-H | [CH2]C(C)C1CCCC(Cl)C1 + [H] | 423.6 |
| C-H | C[C](C)C1CCCC(Cl)C1 + [H] | 403.5 |
| C-H | CC(C)[C]1CCCC(Cl)C1 + [H] | 405.3 |
| C-H | CC(C)C1[CH]CCC(Cl)C1 + [H] | 414.1 |
| C-H | CC(C)C1C[CH]CC(Cl)C1 + [H] | 413.5 |
| C-H | CC(C)C1CC[CH]C(Cl)C1 + [H] | 411.7 |
| C-H | CC(C)C1CCC[C](Cl)C1 + [H] | 403.5 |
| C-H | CC(C)C1[CH]C(Cl)CCC1 + [H] | 411.5 |

**CC(C)C1CCCC(F)C1**

| bond | radicals formed | bond dissociation enthalpy (kJ/mol) |
| --- | --- | --- |
| C-C | [CH3] + C[CH]C1CCCC(F)C1 | 364.7 |
| C-C | C[CH]C + FC1C[CH]CCC1 | 357.5 |
| C-F | CC(C)C1C[CH]CCC1 + [F] | 483.1 |
| C-H | [CH2]C(C)C1CCCC(F)C1 + [H] | 424.3 |
| C-H | C[C](C)C1CCCC(F)C1 + [H] | 403.8 |
| C-H | CC(C)[C]1CCCC(F)C1 + [H] | 405.1 |
| C-H | CC(C)C1[CH]CCC(F)C1 + [H] | 414.2 |
| C-H | CC(C)C1C[CH]CC(F)C1 + [H] | 413.4 |
| C-H | CC(C)C1CC[CH]C(F)C1 + [H] | 419.3 |
| C-H | CC(C)C1CCC[C](F)C1 + [H] | 410.5 |
| C-H | CC(C)C1[CH]C(F)CCC1 + [H] | 418.8 |

**CC(C)C1CCCC(N(C)C)C1**

| bond | radicals formed | bond dissociation enthalpy (kJ/mol) |
| --- | --- | --- |
| C-C | [CH3] + C[CH]C1CCCC(N(C)C)C1 | 364.1 |
| C-C | C[CH]C + CN(C)C1C[CH]CCC1 | 357.6 |
| C-N | CC(C)C1C[CH]CCC1 + C[N]C | 323.7 |
| C-N | C[N]C1CCCC(C(C)C)C1 + [CH3] | 319.5 |
| C-H | [CH2]C(C)C1CCCC(N(C)C)C1 + [H] | 423.5 |
| C-H | C[C](C)C1CCCC(N(C)C)C1 + [H] | 403.6 |
| C-H | CC(C)[C]1CCCC(N(C)C)C1 + [H] | 404.8 |
| C-H | CC(C)C1[CH]CCC(N(C)C)C1 + [H] | 412.1 |
| C-H | CC(C)C1C[CH]CC(N(C)C)C1 + [H] | 412.5 |
| C-H | CC(C)C1CC[CH]C(N(C)C)C1 + [H] | 412.8 |
| C-H | CC(C)C1CCC[C](N(C)C)C1 + [H] | 384.9 |
| C-H | [CH2]N(C)C1CCCC(C(C)C)C1 + [H] | 381.0 |
| C-H | CC(C)C1[CH]C(N(C)C)CCC1 + [H] | 408.9 |

**CC(C)C1CCCC(N)C1**

| bond | radicals formed | bond dissociation enthalpy (kJ/mol) |
| --- | --- | --- |
| C-C | [CH3] + C[CH]C1CCCC(N)C1 | 363.9 |
| C-C | C[CH]C + NC1C[CH]CCC1 | 357.2 |
| C-N | CC(C)C1C[CH]CCC1 + [NH2] | 362.4 |
| C-H | [CH2]C(C)C1CCCC(N)C1 + [H] | 424.6 |
| C-H | C[C](C)C1CCCC(N)C1 + [H] | 403.4 |
| C-H | CC(C)[C]1CCCC(N)C1 + [H] | 405.0 |
| C-H | CC(C)C1[CH]CCC(N)C1 + [H] | 413.4 |
| C-H | CC(C)C1C[CH]CC(N)C1 + [H] | 413.2 |
| C-H | CC(C)C1CC[CH]C(N)C1 + [H] | 416.9 |
| C-H | CC(C)C1CCC[C](N)C1 + [H] | 380.8 |
| N-H | CC(C)C1CCCC([NH])C1 + [H] | 420.7 |
| C-H | CC(C)C1[CH]C(N)CCC1 + [H] | 415.1 |

**CC(C)C1CCCC(O)C1**

| bond | radicals formed | bond dissociation enthalpy (kJ/mol) |
| --- | --- | --- |
| C-C | [CH3] + C[CH]C1CCCC(O)C1 | 364.1 |
| C-C | C[CH]C + OC1C[CH]CCC1 | 357.0 |
| C-O | CC(C)C1C[CH]CCC1 + [OH] | 401.0 |
| C-H | [CH2]C(C)C1CCCC(O)C1 + [H] | 423.7 |
| C-H | C[C](C)C1CCCC(O)C1 + [H] | 403.2 |
| C-H | CC(C)[C]1CCCC(O)C1 + [H] | 405.0 |
| C-H | CC(C)C1[CH]CCC(O)C1 + [H] | 413.9 |
| C-H | CC(C)C1C[CH]CC(O)C1 + [H] | 412.9 |
| C-H | CC(C)C1CC[CH]C(O)C1 + [H] | 417.2 |
| C-H | CC(C)C1CCC[C](O)C1 + [H] | 393.0 |
| O-H | CC(C)C1CCCC([O])C1 + [H] | 441.8 |
| C-H | CC(C)C1[CH]C(O)CCC1 + [H] | 416.1 |

**CC(C)C1CCCC(OS(C)(=O)=O)C1**

| bond | radicals formed | bond dissociation enthalpy (kJ/mol) |
| --- | --- | --- |
| C-C | [CH3] + C[CH]C1CCCC(OS(C)(=O)=O)C1 | 364.2 |
| C-C | C[CH]C + CS(=O)(=O)OC1C[CH]CCC1 | 359.9 |
| C-O | CC(C)C1C[CH]CCC1 + CS([O])(=O)=O | 380.1 |
| O-S | CC(C)C1CCCC([O])C1 + C[S](=O)=O | 347.1 |
| C-S | CC(C)C1CCCC(O[S](=O)=O)C1 + [CH3] | 326.5 |
| C-H | [CH2]C(C)C1CCCC(OS(C)(=O)=O)C1 + [H] | 424.7 |
| C-H | C[C](C)C1CCCC(OS(C)(=O)=O)C1 + [H] | 404.8 |
| C-H | CC(C)[C]1CCCC(OS(C)(=O)=O)C1 + [H] | 406.6 |
| C-H | CC(C)C1[CH]CCC(OS(C)(=O)=O)C1 + [H] | 413.9 |
| C-H | CC(C)C1C[CH]CC(OS(C)(=O)=O)C1 + [H] | 414.7 |
| C-H | CC(C)C1CC[CH]C(OS(C)(=O)=O)C1 + [H] | 417.7 |
| C-H | CC(C)C1CCC[C](OS(C)(=O)=O)C1 + [H] | 412.3 |
| C-H | [CH2]S(=O)(=O)OC1CCCC(C(C)C)C1 + [H] | 437.2 |
| C-H | CC(C)C1[CH]C(OS(C)(=O)=O)CCC1 + [H] | 414.4 |